## Conformers, calculated (isolated molecules, atoms numbered as in the SMILES, hydrogens last, from a machine-learned potential, ±0.4 kJ/mol)

### O=C(CCO)NCc1ccc(Cl)cc1

| conformer | shape | relative energy (kJ/mol) |
| --- | --- | --- |
| 1 | O1-C2-C3-C4 19°; C2-C3-C4-O5 -65°; C3-C4-O5-H19 60°; O1-C2-N6-C7 -1°; C2-N6-C7-C8 -95°; hydrogen bond O5-H···O1 2.03 Å | 0.00 |
| 2 | O1-C2-C3-C4 17°; C2-C3-C4-O5 -65°; C3-C4-O5-H19 60°; O1-C2-N6-C7 2°; C2-N6-C7-C8 -178°; hydrogen bond O5-H···O1 2.04 Å | 3.87 |
| 3 | O1-C2-C3-C4 131°; C2-C3-C4-O5 73°; C3-C4-O5-H19 -177°; O1-C2-N6-C7 -5°; C2-N6-C7-C8 -89°; hydrogen bond N6-H···O5 2.03 Å | 5.19 |
| 4 | O1-C2-C3-C4 -153°; C2-C3-C4-O5 -66°; C3-C4-O5-H19 -68°; O1-C2-N6-C7 -4°; C2-N6-C7-C8 -87°; hydrogen bond N6-H···O5 2.02 Å | 6.54 |

### O=C(CCO)NCc1ccc([N+](=O)[O-])cc1

| conformer | shape | relative energy (kJ/mol) |
| --- | --- | --- |
| 1 | O1-C2-C3-C4 21°; C2-C3-C4-O5 -66°; C3-C4-O5-H21 60°; O1-C2-N6-C7 -2°; C2-N6-C7-C8 -93°; hydrogen bond O5-H···O1 2.05 Å | 0.00 |
| 2 | O1-C2-C3-C4 14°; C2-C3-C4-O5 -64°; C3-C4-O5-H21 62°; O1-C2-N6-C7 1°; C2-N6-C7-C8 -94°; hydrogen bond O5-H···O1 2.07 Å | 0.09 |
| 3 | O1-C2-C3-C4 23°; C2-C3-C4-O5 -65°; C3-C4-O5-H21 59°; O1-C2-N6-C7 4°; C2-N6-C7-C8 93°; hydrogen bond O5-H···O1 2.03 Å | 0.34 |
| 4 | O1-C2-C3-C4 142°; C2-C3-C4-O5 68°; C3-C4-O5-H21 72°; O1-C2-N6-C7 -4°; C2-N6-C7-C8 -86°; hydrogen bond N6-H···O5 2.01 Å | 5.20 |

### O=C(CCO)NCc1ccccc1

| conformer | shape | relative energy (kJ/mol) |
| --- | --- | --- |
| 1 | O1-C2-C3-C4 -25°; C2-C3-C4-O5 66°; C3-C4-O5-H18 -57°; O1-C2-N6-C7 2°; C2-N6-C7-C8 96°; hydrogen bond O5-H···O1 2.00 Å | 0.00 |
| 2 | O1-C2-C3-C4 17°; C2-C3-C4-O5 -65°; C3-C4-O5-H18 60°; O1-C2-N6-C7 -3°; C2-N6-C7-C8 -95°; hydrogen bond O5-H···O1 2.03 Å | 0.08 |
| 3 | O1-C2-C3-C4 -24°; C2-C3-C4-O5 66°; C3-C4-O5-H18 -58°; O1-C2-N6-C7 -1°; C2-N6-C7-C8 -160°; hydrogen bond O5-H···O1 2.02 Å | 2.65 |
| 4 | O1-C2-C3-C4 -17°; C2-C3-C4-O5 65°; C3-C4-O5-H18 -61°; O1-C2-N6-C7 -5°; C2-N6-C7-C8 -82°; hydrogen bond O5-H···O1 2.04 Å | 5.69 |

### O=C(CCc1ccccc1)NCC(F)(F)F

| conformer | shape | relative energy (kJ/mol) |
| --- | --- | --- |
| 1 | O1-C2-C3-C4 55°; C2-C3-C4-C5 67°; C3-C4-C5-C6 -90°; O1-C2-N11-C12 -2°; C2-N11-C12-C13 -107° | 0.00 |
| 2 | O1-C2-C3-C4 72°; C2-C3-C4-C5 60°; C3-C4-C5-C6 80°; O1-C2-N11-C12 -7°; C2-N11-C12-C13 124° | 0.09 |
| 3 | O1-C2-C3-C4 -79°; C2-C3-C4-C5 -67°; C3-C4-C5-C6 -75°; O1-C2-N11-C12 1°; C2-N11-C12-C13 103° | 0.49 |
| 4 | O1-C2-C3-C4 -87°; C2-C3-C4-C5 -68°; C3-C4-C5-C6 108°; O1-C2-N11-C12 2°; C2-N11-C12-C13 104° | 0.65 |

### O=C(CCl)NCC(F)(F)F

| conformer | shape | relative energy (kJ/mol) |
| --- | --- | --- |
| 1 | O1-C2-C3-Cl4 -179°; O1-C2-N5-C6 -2°; C2-N5-C6-C7 -108°; N5-C6-C7-F8 -59° | 0.00 |
| 2 | O1-C2-C3-Cl4 110°; O1-C2-N5-C6 173°; C2-N5-C6-C7 -94°; N5-C6-C7-F8 -58° | 20.34 |
| 3 | O1-C2-C3-Cl4 -112°; O1-C2-N5-C6 -180°; C2-N5-C6-C7 -124°; N5-C6-C7-F8 -58° | 27.11 |

### O=C(CCl)NCC1CC1

| conformer | shape | relative energy (kJ/mol) |
| --- | --- | --- |
| 1 | O1-C2-C3-Cl4 177°; O1-C2-N5-C6 -3°; C2-N5-C6-C7 -94°; N5-C6-C7-C8 150° | 0.00 |
| 2 | O1-C2-C3-Cl4 180°; O1-C2-N5-C6 0°; C2-N5-C6-C7 -143°; N5-C6-C7-C8 -79° | 0.91 |
| 3 | O1-C2-C3-Cl4 178°; O1-C2-N5-C6 -3°; C2-N5-C6-C7 -121°; N5-C6-C7-C8 -152° | 1.08 |
| 4 | O1-C2-C3-Cl4 177°; O1-C2-N5-C6 0°; C2-N5-C6-C7 -100°; N5-C6-C7-C8 41° | 3.59 |